Calculated reaction enthalpies from bond strengths (gas phase, 298.15 K, bond dissociation enthalpies in kJ/mol, from a machine-learned potential, ±2 kJ/mol):

COC(=O)COc1cccc(C(F)(F)F)c1 + water, O -> COC(=O)CO + Oc1cccc(C(F)(F)F)c1; broken C-O in COC(=O)COc1cccc(C(F)(F)F)c1 257.6, O-H in water, O 496.4; formed C-O in COC(=O)CO 380.3, O-H in Oc1cccc(C(F)(F)F)c1 373.6; ΔH 754.0 - 753.9 = 0.1 kJ/mol

Nc1ccc2c(Cl)c[nH]c2c1 + water, O -> hydroxylamine, NO + Clc1c[nH]c2ccccc12; broken N-C in Nc1ccc2c(Cl)c[nH]c2c1 433.2, O-H in water, O 496.4; formed N-O in hydroxylamine, NO 265.9, C-H in Clc1c[nH]c2ccccc12 473.0; ΔH 929.6 - 738.9 = 190.7 kJ/mol

CCCC(C)(C)Br + hydrogen sulfide, S -> methanethiol, CS + CCC(C)(C)Br; broken C-C in CCCC(C)(C)Br 373.5, S-H in hydrogen sulfide, S 380.5; formed C-S in methanethiol, CS 311.1, C-H in CCC(C)(C)Br 424.0; ΔH 754.0 - 735.1 = 18.9 kJ/mol

NC(=O)COC(=O)c1cccc(Br)c1 + chloromethane, CCl -> methane, C + NC(=O)COC(=O)c1cc(Cl)cc(Br)c1; broken H-C in NC(=O)COC(=O)c1cccc(Br)c1 474.0, C-Cl in chloromethane, CCl 349.7; formed H-C in methane, C 438.0, C-Cl in NC(=O)COC(=O)c1cc(Cl)cc(Br)c1 401.9; ΔH 823.7 - 839.9 = -16.2 kJ/mol

OCc1nc2ccc(Cl)cc2[nH]1 + hydrogen, [H][H] -> methanol, CO + Clc1ccc2nc[nH]c2c1; broken C-C in OCc1nc2ccc(Cl)cc2[nH]1 443.5, H-H in hydrogen, [H][H] 435.4; formed C-H in methanol, CO 401.6, C-H in Clc1ccc2nc[nH]c2c1 485.3; ΔH 878.9 - 886.9 = -8.0 kJ/mol